Electron affinities of radicals (calculated, isolated molecules, 298.15 K, ±0.02 eV)

radical: anion; electron affinity (eV)
- C[N]C(=O)CN[N+](=O)[O-]: C[N-]C(=O)CN[N+](=O)[O-]; 3.458
- CNC(=O)[CH]N[N+](=O)[O-]: CNC(=O)[CH-]N[N+](=O)[O-]; 2.115
- [O]c1cccc(O)c1: [O-]c1cccc(O)c1; 2.338
- [O]CN1CCN=N1: [O-]CN1CCN=N1; 2.546
- [C]#CC=C=CCF: [C-]#CC=C=CCF; 3.307
- CCC=CC(=O)[CH]S: CCC=CC(=O)[CH-]S; 1.844
- CCC=CC(=O)C[S]: CCC=CC(=O)C[S-]; 2.503
- [O]C(=O)CCC(F)S: O=C([O-])CCC(F)S; 3.719
- O=C(O)[CH]CC(F)S: O=C(O)[CH-]CC(F)S; 2.226
- O=C(O)CCC(F)[S]: O=C(O)CCC(F)[S-]; 2.680
- COC(=O)[CH]C1CC1: COC(=O)[CH-]C1CC1; 1.443
- C1=NC2=C(CCC2)[N]1: c1nc2c([n-]1)CCC2; 2.323
- CSc1cc([S])[nH]n1: CSc1cc([S-])[nH]n1; 2.634
- CSC1=N[N]C(S)=C1: CSc1cc(S)[n-]n1; 2.749